Computed bond dissociation enthalpies of NC(=O)N1CCC(Cc2ccccc2)C1 (isolated molecules, 298.15 K, machine-learned potential, ±3 kJ/mol)

bond: radicals formed, bond dissociation enthalpy (kJ/mol)
C-H: NC(=O)N1CCC(Cc2cc[c]cc2)C1 + hydrogen atom ([H]), 472.3
C-H: NC(=O)N1CCC(Cc2c[c]ccc2)C1 + hydrogen atom ([H]), 470.6
C-H: NC(=O)N1CCC(Cc2[c]cccc2)C1 + hydrogen atom ([H]), 470.1
N-H: [NH]C(=O)N1CCC(Cc2ccccc2)C1 + hydrogen atom ([H]), 449.5
C-C: [CH2]C1CCN(C(N)=O)C1 + phenyl radical ([c]1ccccc1), 432.2
C-H: NC(=O)N1C[CH]C(Cc2ccccc2)C1 + hydrogen atom ([H]), 415.1
C-H: NC(=O)N1CC[C](Cc2ccccc2)C1 + hydrogen atom ([H]), 406.8
C-N: amino radical ([NH2]) + O=[C]N1CCC(Cc2ccccc2)C1, 403.4
C-H: NC(=O)N1[CH]CC(Cc2ccccc2)C1 + hydrogen atom ([H]), 382.5
C-H: NC(=O)N1[CH]C(Cc2ccccc2)CC1 + hydrogen atom ([H]), 382.3
C-N: N[C]=O + c1ccc(CC2CC[N]C2)cc1, 374.0
C-H: NC(=O)N1CCC([CH]c2ccccc2)C1 + hydrogen atom ([H]), 371.4
C-C: NC(=O)N1C[CH]CC1 + benzyl radical ([CH2]c1ccccc1), 322.7